**Conformers, computed (isolated molecules, atoms numbered as in the SMILES, hydrogens last, machine-learned potential, ±0.4 kJ/mol)**

N#CCC1=C[C@H](c2cccs2)C1

conformer: shape | ΔE (kJ/mol)
1: C2-C3-C4-C5 2°; C5-C6-C7-C8 -11° | 0.00
2: C2-C3-C4-C5 -126°; C5-C6-C7-C8 146° | 1.15
3: C2-C3-C4-C5 -122°; C5-C6-C7-C8 -12° | 2.90
4: C2-C3-C4-C5 128°; C5-C6-C7-C8 -19° | 3.25

N#CC[C@H]1C=C(C(F)F)C1

1: C2-C3-C4-C5 69°; C5-C6-C7-F8 124° | 0.00
2: C2-C3-C4-C5 -170°; C5-C6-C7-F8 123° | 1.12
3: C2-C3-C4-C5 -52°; C5-C6-C7-F8 -127° | 1.33
4: C2-C3-C4-C5 -50°; C5-C6-C7-F8 127° | 2.44

N#Cc1ccc(C2=C[C@H](S)C2)cc1

1: C5-C6-C7-C8 180°; C8-C9-S10-H18 -47° | 0.00
2: C5-C6-C7-C8 0°; C8-C9-S10-H18 74° | 3.31

N#Cc1ccc([C@H]2C=C([C@H]3CO3)C2)cc1

1: C5-C6-C7-C8 142°; C8-C9-C10-C11 150° | 0.00
2: C5-C6-C7-C8 145°; C8-C9-C10-C11 -64° | 3.88
3: C5-C6-C7-C8 -44°; C8-C9-C10-C11 26° | 7.02
4: C5-C6-C7-C8 -40°; C8-C9-C10-C11 30° | 7.09